**Reaction enthalpies from bond strengths (calculated, gas phase, 298.15 K, bond dissociation enthalpies in kcal/mol, machine-learned potential, ±0.5 kcal/mol)**

CC(C)C(C)(C)CF + hydrogen chloride, Cl -> CC(C)C(C)(C)CCl + hydrogen fluoride, F
Broken: C-F in CC(C)C(C)(C)CF 112.8, Cl-H in hydrogen chloride, Cl 103.0
Formed: C-Cl in CC(C)C(C)(C)CCl 85.6, F-H in hydrogen fluoride, F 136.3
ΔH = 215.8 - 221.9 = -6.1 kcal/mol

C=CC1CN(C(=O)OC)CCO1 + water, O -> C=C(O)C1CN(C(=O)OC)CCO1 + hydrogen, [H][H]
Broken: C-H in C=CC1CN(C(=O)OC)CCO1 109.8, O-H in water, O 118.6
Formed: C-O in C=C(O)C1CN(C(=O)OC)CCO1 111.2, H-H in hydrogen, [H][H] 104.1
ΔH = 228.4 - 215.3 = 13.1 kcal/mol